Electron affinities of radicals, computed (gas phase, 298.15 K, from a machine-learned potential, ±0.6 kcal/mol)

radical,anion,electron affinity (kcal/mol)
C=CC1CC1C[NH],C=CC1CC1C[NH-],20.2
COC(=O)[C]1CCC1,COC(=O)[C-]1CCC1,31.5
CC(=O)OCN(C)C(=O)C[CH]C(=O)O,CC(=O)OCN(C)C(=O)C[CH-]C(=O)O,43.8
O=C(F)[CH]c1ccco1,O=C(F)[CH-]c1ccco1,50.5
[CH2]C(=O)OCN(C)C(=O)CCC(=O)O,[CH2-]C(=O)OCN(C)C(=O)CCC(=O)O,56.8
CC(=O)OCN(C)C(=O)[CH]CC(=O)O,CC(=O)OCN(C)C(=O)[CH-]CC(=O)O,62.2
CC(=O)OCN(C)C(=O)CCC([O])=O,CC(=O)OCN(C)C(=O)CCC(=O)[O-],81.2